Computed electron affinities of radicals (gas phase, 298.15 K, ±0.02 eV)

radical,anion,electron affinity (eV)
[NH]CCC=Cc1cccc(F)c1,[NH-]CCC=Cc1cccc(F)c1,1.145
[NH]CCC=Cc1cccc(N)c1,[NH-]CCC=Cc1cccc(N)c1,1.147
[NH]CCC=Cc1cccc(Br)c1,[NH-]CCC=Cc1cccc(Br)c1,1.184
[NH]c1cccc(C=CCCN)c1,[NH-]c1cccc(C=CCCN)c1,1.757
[NH]CCC=Cc1cccc(C(N)=O)c1,[NH-]CCC=Cc1cccc(C(N)=O)c1,1.988
[NH]C(=O)c1cccc(C=CCCN)c1,[NH-]C(=O)c1cccc(C=CCCN)c1,3.133